# Calculated reaction thermochemistry (isolated molecules, 298.15 K, ±0.5 to 1 kcal/mol)

reaction                                                                                                          heat of reaction (kcal/mol)  Gibbs energy of reaction (kcal/mol)  log10 K
OCCc1onnc1F + ClCl (chlorine) = OCC(Cl)c1onnc1F + Cl (hydrogen chloride)                                          -26.4                        -25.8                                18.9
OCCn1cccn1 + ClCl (chlorine) = OCCn1ccc(Cl)n1 + Cl (hydrogen chloride)                                            -27.4                        -27.0                                19.8
OCCn1ccnc1O + C (methane) = CCn1ccnc1O + CO (methanol)                                                            6.3                          4.1                                  -3.0
OCCn1cnnc1 = C=Cn1cnnc1 + O (water)                                                                               8.4                          -2.7                                 2.0
OCCn1cnnn1 + C (methane) = CCn1cnnn1 + CO (methanol)                                                              6.2                          3.6                                  -2.6
OCCn1ncc(F)n1 + C (methane) = CCn1ncc(F)n1 + CO (methanol)                                                        6.3                          3.5                                  -2.6
OCCn1nnnc1Cl + ClCl (chlorine) = OC(Cl)Cn1nnnc1Cl + Cl (hydrogen chloride)                                        -32.6                        -31.7                                23.2
OCN(C(F)(F)F)C1(NO)CCC2NCNCC2C1 + ClCl (chlorine) = ONC1(N(C(O)Cl)C(F)(F)F)CCC2NCNCC2C1 + Cl (hydrogen chloride)  -22.1                        -21.5                                15.8
OCN(O)c1nnno1 = O=CN(O)c1nnno1 + [H][H] (hydrogen)                                                                11.5                         2.9                                  -2.1